Calculated electron affinities of radicals (gas phase, 298.15 K, ±0.6 kcal/mol):

| radical | anion | electron affinity (kcal/mol) |
| --- | --- | --- |
| [O]N=COC(=O)c1nnsc1N(CF)C(F)C(=O)O | O=C(OC=N[O-])c1nnsc1N(CF)C(F)C(=O)O | 60.9 |
| O=C(O)[C](F)N(CF)c1snnc1C(=O)OC=NO | O=C(OC=NO)c1nnsc1N(CF)[C-](F)C(=O)O | 64.2 |
| [O]C(=O)C(F)N(CF)c1snnc1C(=O)OC=NO | O=C(OC=NO)c1nnsc1N(CF)C(F)C(=O)[O-] | 107.1 |
| CC(CF)CC[O] | CC(CF)CC[O-] | 49.4 |
| C(=Nc1nnns1)N1CCCC(CCCC2CC[N]CC2)C1 | C(=Nc1nnns1)N1CCCC(CCCC2CC[N-]CC2)C1 | 27.3 |
| CC([N]C(=O)c1ccccc1)c1ccccc1 | CC([N-]C(=O)c1ccccc1)c1ccccc1 | 72.0 |
| [C]#CCC=CC(C)C | [C-]#CCC=CC(C)C | 68.5 |
| [NH]C(=O)C(CBr)CCN | [NH-]C(=O)C(CBr)CCN | 77.0 |
| [O]CC1CCCCO1 | [O-]CC1CCCCO1 | 44.4 |
| CCC=C(c1ccc([NH])cc1)C1CC1 | CCC=C(c1ccc([NH-])cc1)C1CC1 | 40.4 |
| FC(F)C1=CC=C[N]1 | FC(F)c1ccc[n-]1 | 64.4 |
| [NH]c1cc(C=O)cc(C(=O)Nc2cc3c(cn2)CCSC3)c1 | [NH-]c1cc(C=O)cc(C(=O)Nc2cc3c(cn2)CCSC3)c1 | 57.9 |
| Nc1cc(C=O)cc(C(=O)[N]c2cc3c(cn2)CCSC3)c1 | Nc1cc(C=O)cc(C(=O)[N-]c2cc3c(cn2)CCSC3)c1 | 77.1 |